Bonds broken and formed (computed, gas phase, 298.15 K, bond dissociation enthalpies in kcal/mol, machine-learned potential, ±0.5 kcal/mol)

CC(=O)Nc1csc(Br)n1 + methane, C → CC(=O)Nc1csc(C)n1 + hydrogen bromide, Br
Broken: C-Br in CC(=O)Nc1csc(Br)n1 79.1, C-H in methane, C 104.7
Formed: C-C in CC(=O)Nc1csc(C)n1 105.4, Br-H in hydrogen bromide, Br 87.2
ΔH = 183.8 - 192.6 = -8.8 kcal/mol